# Enthalpies of homolysis, computed (gas phase, 298.15 K, some bonds left out, machine-learned potential, ±0.03 eV)

## C[Si](C)(C)C(O)C=CCO

bond: radicals formed | enthalpy of homolysis (eV)
- C-H: C[Si](C)(C)C(O)C=[C]CO + [H] (hydrogen atom) | 4.708
- C-H: C[Si](C)(C)C(O)[C]=CCO + [H] (hydrogen atom) | 4.652
- O-H: C[Si](C)(C)C(O)C=CC[O] + [H] (hydrogen atom) | 4.595
- C-H: [CH2][Si](C)(C)C(O)C=CCO + [H] (hydrogen atom) | 4.437
- C-C: [CH]=CC(O)[Si](C)(C)C + [CH2]O | 4.259
- C-C: C[Si](C)(C)[CH]O + [CH]=CCO | 4.078
- C-Si: [CH3] (methyl radical) + C[Si](C)C(O)C=CCO | 4.046
- O-H: C[Si](C)(C)C([O])C=CCO + [H] (hydrogen atom) | 4.043
- C-H: C[Si](C)(C)C(O)C=C[CH]O + [H] (hydrogen atom) | 3.458
- C-O: [CH2]C=CC(O)[Si](C)(C)C + [OH] (hydroxyl radical) | 3.417
- C-O: C[Si](C)(C)[CH]C=CCO + [OH] (hydroxyl radical) | 3.326
- C-H: C[Si](C)(C)[C](O)C=CCO + [H] (hydrogen atom) | 3.232
- C-Si: C[Si](C)C + O[CH]C=CCO | 2.838

## Cc1ncc(OC(=O)c2ncnc(C(F)(F)F)c2[N+](=O)[O-])cc1O

- C-F: Cc1ncc(OC(=O)c2ncnc([C](F)F)c2[N+](=O)[O-])cc1O + [F] (fluorine atom) | 5.003
- C-H: Cc1ncc(OC(=O)c2ncnc(C(F)(F)F)c2[N+](=O)[O-])[c]c1O + [H] (hydrogen atom) | 4.961
- C-O: Cc1[c]cc(OC(=O)c2ncnc(C(F)(F)F)c2[N+](=O)[O-])cn1 + [OH] (hydroxyl radical) | 4.829
- C-H: Cc1ncc(OC(=O)c2n[c]nc(C(F)(F)F)c2[N+](=O)[O-])cc1O + [H] (hydrogen atom) | 4.827
- C-H: Cc1n[c]c(OC(=O)c2ncnc(C(F)(F)F)c2[N+](=O)[O-])cc1O + [H] (hydrogen atom) | 4.733
- C-O: Cc1nc[c]cc1O + [O]C(=O)c1ncnc(C(F)(F)F)c1[N+](=O)[O-] | 4.491
- C-C: [CH3] (methyl radical) + O=C(Oc1cn[c]c(O)c1)c1ncnc(C(F)(F)F)c1[N+](=O)[O-] | 4.352
- C-C: Cc1ncc(OC(=O)c2ncn[c]c2[N+](=O)[O-])cc1O + F[C](F)F | 4.215
- C-C: Cc1ncc(O[C]=O)cc1O + O=[N+]([O-])c1[c]ncnc1C(F)(F)F | 4.168
- C-H: [CH2]c1ncc(OC(=O)c2ncnc(C(F)(F)F)c2[N+](=O)[O-])cc1O + [H] (hydrogen atom) | 3.939
- O-H: Cc1ncc(OC(=O)c2ncnc(C(F)(F)F)c2[N+](=O)[O-])cc1[O] + [H] (hydrogen atom) | 3.801